# Calculated deprotonation enthalpies (isolated molecules, 298.15 K, ±2 kJ/mol)

## C=CC(=O)C=CC(O)C(C)(C)C

ion formed,atom,deprotonation enthalpy (kJ/mol)
C=CC(=O)C=CC([O-])C(C)(C)C,O,1499

## CC(=O)OCCCCCC1CC1

ion formed,atom,deprotonation enthalpy (kJ/mol)
[CH2-]C(=O)OCCCCCC1CC1,C,1554

## CC(C=O)c1ccc([N+](=O)[O-])cc1

ion formed,atom,deprotonation enthalpy (kJ/mol)
C[C-](C=O)c1ccc([N+](=O)[O-])cc1,C,1382

## CCc1cnc(CN)nc1

ion formed,atom,deprotonation enthalpy (kJ/mol)
CCc1cnc(C[NH-])nc1,N,1639

## NC(=O)c1cc2cccc(Br)c2[nH]1

ion formed,atom,deprotonation enthalpy (kJ/mol)
NC(=O)c1cc2cccc(Br)c2[n-]1,N,1399
[NH-]C(=O)c1cc2cccc(Br)c2[nH]1,N,1448

## C=CC=CC(C=O)C(=O)O

ion formed,atom,deprotonation enthalpy (kJ/mol)
C=CC=C[C-](C=O)C(=O)O,C,1321
C=CC=CC(C=O)C(=O)[O-],O,1381

## C=CCNS(=O)(=O)COC(C)=O

ion formed,atom,deprotonation enthalpy (kJ/mol)
C=CC[N-]S(=O)(=O)COC(C)=O,N,1422
C=CCNS(=O)(=O)COC([CH2-])=O,C,1464
C=CCNS(=O)(=O)[CH-]OC(C)=O,C,1515

## CC(=O)OCCC(CN)C1CC1

ion formed,atom,deprotonation enthalpy (kJ/mol)
[CH2-]C(=O)OCCC(CN)C1CC1,C,1541
CC(=O)OCCC(C[NH-])C1CC1,N,1628